**Calculated geometry of CS[C@@H]1CC[C@@H]2[C@@H](C1)C[C@](Cl)(NN)[C@H]1CN[C@H](CO)O[C@@H]21, C14H26ClN3O2S (gas phase, Å, at the energy minimum)**

Rotational constants (GHz): 0.286, 0.188, 0.130

47
CS[C@@H]1CC[C@@H]2[C@@H](C1)C[C@](Cl)(NN)[C@H]1CN[C@H](CO)O[C@@H]21
N -1.6975 -2.9275 0.4485
C -3.7227 -1.9394 1.3042
H -0.7241 3.5482 1.5676
C -1.0504 1.7225 0.4482
H 0.1035 -1.3399 -3.7259
O -3.7015 -2.7704 2.4440
H 0.0363 -3.6686 -0.4465
H 2.2834 -1.1042 -4.2944
H 2.0152 -1.0594 -0.0938
O -2.4162 -0.7686 -0.2737
H -4.1970 -1.0018 1.5832
H -0.0039 2.1143 2.2832
N 1.8536 -0.3154 -3.8215
C 1.0237 0.7840 -0.6181
H 3.1173 3.8306 3.7267
H 0.2829 -2.3481 0.6804
C 2.5345 3.1678 3.0914
C 1.8788 1.6745 0.2802
H 0.8053 1.3340 -1.5402
H -1.7233 -1.2404 1.6182
H 1.5936 0.3779 -4.5071
C -0.1952 2.6242 1.3345
C -0.3046 0.4500 0.0636
H -1.3999 0.1414 -1.7386
H 0.9285 3.5132 -0.2533
C -2.3178 -1.6771 0.8091
C -1.1522 -0.4372 -0.8482
H 1.6337 2.8787 3.6273
N 0.6696 -0.7234 -3.1534
H 2.8148 1.9262 -0.2212
C 1.1344 2.9488 0.6621
Cl 1.8889 -2.9312 -2.2044
H -1.3204 2.2598 -0.4676
H -2.2820 -3.3752 -0.2518
H -3.0447 -3.4516 2.2676
H -4.3025 -2.3861 0.4880
S 2.1515 4.1161 1.6078
H 3.1337 2.2895 2.8642
H -0.0607 -0.0948 0.9841
H 2.1357 1.1169 1.1870
H -1.9843 1.4714 0.9512
C 1.7739 -0.4894 -0.9926
C -0.4227 -1.7249 -1.2842
C -0.3659 -2.7152 -0.1163
H -1.0325 -2.1920 -2.0661
H 2.7056 -0.2526 -1.5003
C 0.9234 -1.3552 -1.9033